## Computed vibrations (isolated molecules, harmonic)

### C[C@@H](Nc1cc(P(C)C)no1)c1cnncn1, C10H14N5OP

Vibrational wavenumbers, cm⁻¹: 20, 26, 30, 57, 87, 95, 130, 160, 187, 193, 200, 239, 252, 255, 283, 291, 352, 362, 366, 389, 454, 470, 537, 597, 628, 659, 687, 688, 713, 735, 746, 782, 813, 825, 831, 873, 891, 926, 934, 956, 969, 986, 990, 1002, 1029, 1056, 1069, 1116, 1138, 1153, 1186, 1249, 1275, 1318, 1319, 1321, 1334, 1349, 1379, 1397, 1411, 1462, 1463, 1467, 1473, 1476, 1478, 1505, 1505, 1538, 1572, 1600, 1648, 3016, 3033, 3042, 3044, 3123, 3125, 3129, 3131, 3144, 3146, 3206, 3214, 3272, 3605
Zero-point energy: 6.582 eV
Entropy at 298.15 K (vibrations below 60 cm^-1 counted as 60): 557.3 J/(mol K)
Rotational constants (GHz): 0.704, 0.244, 0.200

### C[S@@](=O)CBC=O, C3H7BO2S

Vibrational wavenumbers, cm⁻¹: 61, 78, 106, 146, 207, 231, 285, 331, 362, 489, 626, 672, 708, 827, 855, 901, 951, 973, 1011, 1072, 1116, 1193, 1223, 1333, 1387, 1394, 1454, 1475, 1648, 2653, 3008, 3042, 3048, 3094, 3148, 3160
Zero-point energy: 2.744 eV
Entropy at 298.15 K (vibrations below 60 cm^-1 counted as 60): 390.3 J/(mol K)
Rotational constants (GHz): 4.705, 1.482, 1.308

### C/C(Cl)=C\c1ccc([N+](=O)[O-])cc1, C9H8ClNO2

Vibrational wavenumbers, cm⁻¹: 42, 53, 63, 88, 164, 203, 234, 249, 317, 359, 384, 422, 440, 463, 509, 531, 638, 665, 699, 740, 776, 829, 852, 857, 874, 897, 989, 996, 1000, 1034, 1065, 1114, 1127, 1134, 1200, 1238, 1319, 1340, 1361, 1386, 1421, 1437, 1487, 1493, 1533, 1582, 1646, 1648, 1693, 3046, 3115, 3150, 3176, 3191, 3204, 3235, 3235
Zero-point energy: 4.212 eV
Entropy at 298.15 K (vibrations below 60 cm^-1 counted as 60): 457.2 J/(mol K)
Rotational constants (GHz): 2.578, 0.262, 0.244